## Calculated conformers (gas phase, atoms numbered as in the SMILES, hydrogens last, machine-learned potential, ±0.4 kJ/mol)

### CC(C)[C@H]1CNC[C@]1(N)C#C[C@@H]1CC[C@H]([Si](C)(C)C)CCN1

conformer	shape	ΔE (kJ/mol)
1	C1-C2-C4-C5 60°; C7-C8-N9-H36 173°; C14-C15-Si16-C17 62°	0.0
2	C1-C2-C4-C5 60°; C7-C8-N9-H36 -71°; C14-C15-Si16-C17 169°	4.9
3	C1-C2-C4-C5 -37°; C7-C8-N9-H36 175°; C14-C15-Si16-C17 180°	11.5
4	C1-C2-C4-C5 176°; C7-C8-N9-H36 -173°; C14-C15-Si16-C17 -71°	12.0
5	C1-C2-C4-C5 60°; C7-C8-N9-H36 51°; C14-C15-Si16-C17 168°	15.2

### O=N[C@H](C[SiH3])Cc1ccccc1

conformer	shape	ΔE (kJ/mol)
1	O1-N2-C3-C4 0°; N2-C3-C4-Si5 167°; N2-C3-C6-C7 73°; C3-C6-C7-C8 -77°	0.0
2	O1-N2-C3-C4 -112°; N2-C3-C4-Si5 169°; N2-C3-C6-C7 -68°; C3-C6-C7-C8 -91°	2.2
3	O1-N2-C3-C4 -127°; N2-C3-C4-Si5 -47°; N2-C3-C6-C7 177°; C3-C6-C7-C8 -105°	2.5
4	O1-N2-C3-C4 -126°; N2-C3-C4-Si5 72°; N2-C3-C6-C7 -178°; C3-C6-C7-C8 74°	3.3
5	O1-N2-C3-C4 -107°; N2-C3-C4-Si5 168°; N2-C3-C6-C7 71°; C3-C6-C7-C8 -75°	4.6

### Cc1ccc(-c2nccc([C@H]3CO3)n2)cc1

conformer	shape	ΔE (kJ/mol)
1	C4-C5-C6-N7 177°; C9-C10-C11-C12 -54°	0.0
2	C4-C5-C6-N7 176°; C9-C10-C11-C12 -55°	0.1